Bond dissociation enthalpy by substituent, calculated (isolated molecules, 298.15 K, ±2 kJ/mol)

substituent	molecule	product	bond dissociation enthalpy (kJ/mol)
methoxy	COc1cccc(C(=O)OCCN)c1	COc1cccc(C(=O)O[CH]CN)c1 + [H]	410
hydroxy	NCCOC(=O)c1cccc(O)c1	NC[CH]OC(=O)c1cccc(O)c1 + [H]	410
ethyl	CCc1cccc(C(=O)OCCN)c1	CCc1cccc(C(=O)O[CH]CN)c1 + [H]	409
trifluoromethyl	NCCOC(=O)c1cccc(C(F)(F)F)c1	NC[CH]OC(=O)c1cccc(C(F)(F)F)c1 + [H]	412
formyl	NCCOC(=O)c1cccc(C=O)c1	NC[CH]OC(=O)c1cccc(C=O)c1 + [H]	411
phenyl	NCCOC(=O)c1cccc(-c2ccccc2)c1	NC[CH]OC(=O)c1cccc(-c2ccccc2)c1 + [H]	410
tert-butyl	CC(C)(C)c1cccc(C(=O)OCCN)c1	CC(C)(C)c1cccc(C(=O)O[CH]CN)c1 + [H]	410
methyl	Cc1cccc(C(=O)OCCN)c1	Cc1cccc(C(=O)O[CH]CN)c1 + [H]	410
vinyl	C=Cc1cccc(C(=O)OCCN)c1	C=Cc1cccc(C(=O)O[CH]CN)c1 + [H]	410
H	NCCOC(=O)c1ccccc1	NC[CH]OC(=O)c1ccccc1 + [H]	410
carboxy	NCCOC(=O)c1cccc(C(=O)O)c1	NC[CH]OC(=O)c1cccc(C(=O)O)c1 + [H]	411
acetamido	CC(=O)Nc1cccc(C(=O)OCCN)c1	CC(=O)Nc1cccc(C(=O)O[CH]CN)c1 + [H]	410
amino	NCCOC(=O)c1cccc(N)c1	NC[CH]OC(=O)c1cccc(N)c1 + [H]	410
chloro	NCCOC(=O)c1cccc(Cl)c1	NC[CH]OC(=O)c1cccc(Cl)c1 + [H]	411
methoxycarbonyl	COC(=O)c1cccc(C(=O)OCCN)c1	COC(=O)c1cccc(C(=O)O[CH]CN)c1 + [H]	409
methylsulfonyl	CS(=O)(=O)c1cccc(C(=O)OCCN)c1	CS(=O)(=O)c1cccc(C(=O)O[CH]CN)c1 + [H]	413
cyclopropyl	NCCOC(=O)c1cccc(C2CC2)c1	NC[CH]OC(=O)c1cccc(C2CC2)c1 + [H]	410
cyano	N#Cc1cccc(C(=O)OCCN)c1	N#Cc1cccc(C(=O)O[CH]CN)c1 + [H]	412
mercapto	NCCOC(=O)c1cccc(S)c1	NC[CH]OC(=O)c1cccc(S)c1 + [H]	410
isopropyl	CC(C)c1cccc(C(=O)OCCN)c1	CC(C)c1cccc(C(=O)O[CH]CN)c1 + [H]	410
bromo	NCCOC(=O)c1cccc(Br)c1	NC[CH]OC(=O)c1cccc(Br)c1 + [H]	411
nitro	NCCOC(=O)c1cccc([N+](=O)[O-])c1	NC[CH]OC(=O)c1cccc([N+](=O)[O-])c1 + [H]	413
fluoro	NCCOC(=O)c1cccc(F)c1	NC[CH]OC(=O)c1cccc(F)c1 + [H]	411
aminomethyl	NCCOC(=O)c1cccc(CN)c1	NC[CH]OC(=O)c1cccc(CN)c1 + [H]	410
carbamoyl	NCCOC(=O)c1cccc(C(N)=O)c1	NC[CH]OC(=O)c1cccc(C(N)=O)c1 + [H]	414
hydroxymethyl	NCCOC(=O)c1cccc(CO)c1	NC[CH]OC(=O)c1cccc(CO)c1 + [H]	410
acetyl	CC(=O)c1cccc(C(=O)OCCN)c1	CC(=O)c1cccc(C(=O)O[CH]CN)c1 + [H]	410
dimethylamino	CN(C)c1cccc(C(=O)OCCN)c1	CN(C)c1cccc(C(=O)O[CH]CN)c1 + [H]	409
methylthio	CSc1cccc(C(=O)OCCN)c1	CSc1cccc(C(=O)O[CH]CN)c1 + [H]	410
ethynyl	C#Cc1cccc(C(=O)OCCN)c1	C#Cc1cccc(C(=O)O[CH]CN)c1 + [H]	410
acetoxy	CC(=O)Oc1cccc(C(=O)OCCN)c1	CC(=O)Oc1cccc(C(=O)O[CH]CN)c1 + [H]	410

substituent	molecule	product	bond dissociation enthalpy (kJ/mol)
trifluoromethyl	CC(C)(C)COC(=O)NCC(F)(F)F	CC(C)(C)COC([NH])=O + [CH2]C(F)(F)F	406
hydroxymethyl	CC(C)(C)COC(=O)NCCO	CC(C)(C)COC([NH])=O + [CH2]CO	410
carboxy	CC(C)(C)COC(=O)NCC(=O)O	CC(C)(C)COC([NH])=O + [CH2]C(=O)O	383
ethynyl	C#CCNC(=O)OCC(C)(C)C	C#C[CH2] + CC(C)(C)COC([NH])=O	343
acetoxy	CC(=O)OCNC(=O)OCC(C)(C)C	[CH2]OC(C)=O + CC(C)(C)COC([NH])=O	417
methoxycarbonyl	COC(=O)CNC(=O)OCC(C)(C)C	[CH2]C(=O)OC + CC(C)(C)COC([NH])=O	385
amino	CC(C)(C)COC(=O)NCN	CC(C)(C)COC([NH])=O + [CH2]N	387
cyano	CC(C)(C)COC(=O)NCC#N	CC(C)(C)COC([NH])=O + [CH2]C#N	356
acetamido	CC(=O)NCNC(=O)OCC(C)(C)C	[CH2]NC(C)=O + CC(C)(C)COC([NH])=O	394
isopropyl	CC(C)CNC(=O)OCC(C)(C)C	[CH2]C(C)C + CC(C)(C)COC([NH])=O	405
methylsulfonyl	CC(C)(C)COC(=O)NCS(C)(=O)=O	CC(C)(C)COC([NH])=O + [CH2]S(C)(=O)=O	416
methoxy	COCNC(=O)OCC(C)(C)C	[CH2]OC + CC(C)(C)COC([NH])=O	398
ethyl	CCCNC(=O)OCC(C)(C)C	[CH2]CC + CC(C)(C)COC([NH])=O	403
vinyl	C=CCNC(=O)OCC(C)(C)C	[CH2]C=C + CC(C)(C)COC([NH])=O	339
bromo	CC(C)(C)COC(=O)NCBr	CC(C)(C)COC([NH])=O + [CH2]Br	403
nitro	CC(C)(C)COC(=O)NC[N+](=O)[O-]	CC(C)(C)COC([NH])=O + [CH2][N+](=O)[O-]	409
mercapto	CC(C)(C)COC(=O)NCS	CC(C)(C)COC([NH])=O + [CH2]S	379
benzyl	CC(C)(C)COC(=O)NCCc1ccccc1	CC(C)(C)COC([NH])=O + [CH2]Cc1ccccc1	410
cyclopropyl	CC(C)(C)COC(=O)NCC1CC1	CC(C)(C)COC([NH])=O + [CH2]C1CC1	392
methyl	CCNC(=O)OCC(C)(C)C	[CH2]C + CC(C)(C)COC([NH])=O	400
aminomethyl	CC(C)(C)COC(=O)NCCN	CC(C)(C)COC([NH])=O + [CH2]CN	409
dimethylamino	CN(C)CNC(=O)OCC(C)(C)C	[CH2]N(C)C + CC(C)(C)COC([NH])=O	377
formyl	CC(C)(C)COC(=O)NCC=O	CC(C)(C)COC([NH])=O + [CH2]C=O	373
phenyl	CC(C)(C)COC(=O)NCc1ccccc1	CC(C)(C)COC([NH])=O + [CH2]c1ccccc1	349
carbamoyl	CC(C)(C)COC(=O)NCC(N)=O	CC(C)(C)COC([NH])=O + [CH2]C(N)=O	392
acetyl	CC(=O)CNC(=O)OCC(C)(C)C	[CH2]C(C)=O + CC(C)(C)COC([NH])=O	381
fluoro	CC(C)(C)COC(=O)NCF	CC(C)(C)COC([NH])=O + [CH2]F	426
tert-butyl	CC(C)(C)CNC(=O)OCC(C)(C)C	[CH2]C(C)(C)C + CC(C)(C)COC([NH])=O	407
methylthio	CSCNC(=O)OCC(C)(C)C	[CH2]SC + CC(C)(C)COC([NH])=O	374
hydroxy	CC(C)(C)COC(=O)NCO	CC(C)(C)COC([NH])=O + [CH2]O	411
chloro	CC(C)(C)COC(=O)NCCl	CC(C)(C)COC([NH])=O + [CH2]Cl	399
H	CNC(=O)OCC(C)(C)C	[CH3] + CC(C)(C)COC([NH])=O	395

substituent	molecule	product	bond dissociation enthalpy (kJ/mol)
4-(trifluoromethyl)phenyl	COC(C#N)(Cc1ccc(C(F)(F)F)cc1)OC	COC(C#N)([CH]c1ccc(C(F)(F)F)cc1)OC + [H]	375
cyano	COC(C#N)(CC#N)OC	COC(C#N)([CH]C#N)OC + [H]	400
trifluoromethyl	COC(C#N)(CC(F)(F)F)OC	COC(C#N)([CH]C(F)(F)F)OC + [H]	434
4-chlorophenyl	COC(C#N)(Cc1ccc(Cl)cc1)OC	COC(C#N)([CH]c1ccc(Cl)cc1)OC + [H]	372
H	COC(C)(C#N)OC	[CH2]C(C#N)(OC)OC + [H]	435
vinyl	C=CCC(C#N)(OC)OC	C=C[CH]C(C#N)(OC)OC + [H]	365